## Heats of reaction (computed, gas phase, 298.15 K, ±3 kJ/mol)

{"reaction": "CN(C)C1CCC(=O)C(F)C1 + ClCl (chlorine) → CN(C)C1CC(F)C(=O)CC1Cl + Cl (hydrogen chloride)", "heat_of_reaction_kj_per_mol": -118.4, "gibbs_energy_of_reaction_kj_per_mol": -116.7}
{"reaction": "CN(C)C1CCC(=O)C(F)C1 + O (water) → CN(C)C1CCC(O)(O)C(F)C1", "heat_of_reaction_kj_per_mol": -40.4, "gibbs_energy_of_reaction_kj_per_mol": 8.3}
{"reaction": "CN(C)C1CCC(=O)C(N(C)C)C1 + ClCl (chlorine) → CN(C)C1CCC(=O)C(N(C)CCl)C1 + Cl (hydrogen chloride)", "heat_of_reaction_kj_per_mol": -140.6, "gibbs_energy_of_reaction_kj_per_mol": -138.2}
{"reaction": "CN(C)C1CCC(=O)C(N(C)C)C1 + [H][H] (hydrogen) → CN(C)C1CCC(O)C(N(C)C)C1", "heat_of_reaction_kj_per_mol": -74.9, "gibbs_energy_of_reaction_kj_per_mol": -37.2}
{"reaction": "CN(C)C1CCC(=O)C(S)C1 + ClCl (chlorine) → CN(C)C1CC(S)C(=O)CC1Cl + Cl (hydrogen chloride)", "heat_of_reaction_kj_per_mol": -122.0, "gibbs_energy_of_reaction_kj_per_mol": -122.7}
{"reaction": "CN(C)C1CCC(=O)C(S)C1 + CN (methylamine) → CN=C1CCC(N(C)C)CC1S + O (water)", "heat_of_reaction_kj_per_mol": -2.9, "gibbs_energy_of_reaction_kj_per_mol": -2.2}
{"reaction": "CN(C)C1CCC(=O)C([N+](=O)[O-])C1 + CN (methylamine) → CN=C1CCC(N(C)C)CC1[N+](=O)[O-] + O (water)", "heat_of_reaction_kj_per_mol": -10.3, "gibbs_energy_of_reaction_kj_per_mol": -2.9}
{"reaction": "CN(C)C1CCC(=O)C([N+](=O)[O-])C1 + CO (methanol) → COC1(O)CCC(N(C)C)CC1[N+](=O)[O-]", "heat_of_reaction_kj_per_mol": -58.0, "gibbs_energy_of_reaction_kj_per_mol": -1.2}
{"reaction": "CN(C)C1CCC(=O)CC1 + ClCl (chlorine) → CN(C)C1(Cl)CCC(=O)CC1 + Cl (hydrogen chloride)", "heat_of_reaction_kj_per_mol": -156.5, "gibbs_energy_of_reaction_kj_per_mol": -153.4}
{"reaction": "CN(C)C1CCC(=O)CC1 + CN (methylamine) → CN=C1CCC(N(C)C)CC1 + O (water)", "heat_of_reaction_kj_per_mol": -1.2, "gibbs_energy_of_reaction_kj_per_mol": 4.1}
{"reaction": "COC(=O)C1CC(C(=O)O)CCC1=O + C (methane) → CC1CC(C(=O)O)CCC1=O + COC=O (methyl formate)", "heat_of_reaction_kj_per_mol": 30.0, "gibbs_energy_of_reaction_kj_per_mol": 20.0}
{"reaction": "COC(=O)C1CC(C(=O)O)CCC1=O → COC(=O)C1CCCCC1=O + O=C=O (carbon dioxide)", "heat_of_reaction_kj_per_mol": -25.9, "gibbs_energy_of_reaction_kj_per_mol": -71.9}
{"reaction": "COC(=O)C1CC(C(C)(C)C)CCC1=O + ClCl (chlorine) → COC(=O)C1CC(Cl)(C(C)(C)C)CCC1=O + Cl (hydrogen chloride)", "heat_of_reaction_kj_per_mol": -133.3, "gibbs_energy_of_reaction_kj_per_mol": -128.4}
{"reaction": "COC(=O)C1CC(C(C)(C)C)CCC1=O + O (water) → CC(C)(C)C1CCC(=O)C(C(=O)O)C1 + CO (methanol)", "heat_of_reaction_kj_per_mol": 20.0, "gibbs_energy_of_reaction_kj_per_mol": 17.2}
{"reaction": "COC(=O)C1CC(C(N)=O)CCC1=O + CN (methylamine) → CN=C1CCC(C(N)=O)CC1C(=O)OC + O (water)", "heat_of_reaction_kj_per_mol": -5.9, "gibbs_energy_of_reaction_kj_per_mol": -0.8}
{"reaction": "COC(=O)C1CC(C(N)=O)CCC1=O + C (methane) → COC(=O)C1CC(C)CCC1=O + NC=O (formamide)", "heat_of_reaction_kj_per_mol": 32.2, "gibbs_energy_of_reaction_kj_per_mol": 22.3}